# Bond dissociation enthalpy by substituent, calculated (gas phase, 298.15 K, ±2 kJ/mol)

| substituent | molecule | product | bond dissociation enthalpy (kJ/mol) |
| --- | --- | --- | --- |
| isopropyl | CCC1CC(=O)N(C(C)C)C1 | CC[C]1CC(=O)N(C(C)C)C1 + [H] | 404 |
| carboxy | CCC1CC(=O)N(C(=O)O)C1 | CC[C]1CC(=O)N(C(=O)O)C1 + [H] | 405 |
| ethynyl | C#CN1CC(CC)CC1=O | C#CN1C[C](CC)CC1=O + [H] | 405 |
| hydroxymethyl | CCC1CC(=O)N(CO)C1 | CC[C]1CC(=O)N(CO)C1 + [H] | 405 |
| mercapto | CCC1CC(=O)N(S)C1 | CC[C]1CC(=O)N(S)C1 + [H] | 406 |